Calculated conformers of CC(=O)O[C@H](C)CS (isolated molecules, atoms numbered as in the SMILES, hydrogens last, machine-learned potential, ±0.4 kJ/mol)

conformer: shape | relative energy (kJ/mol)
1: C1-C2-O4-C5 -180°; C2-O4-C5-C6 -82°; O4-C5-C7-S8 -65°; C5-C7-S8-H18 63° | 0.0
2: C1-C2-O4-C5 179°; C2-O4-C5-C6 -157°; O4-C5-C7-S8 -173°; C5-C7-S8-H18 72° | 0.4
3: C1-C2-O4-C5 179°; C2-O4-C5-C6 -84°; O4-C5-C7-S8 -175°; C5-C7-S8-H18 66° | 3.0
4: C1-C2-O4-C5 -178°; C2-O4-C5-C6 -89°; O4-C5-C7-S8 -64°; C5-C7-S8-H18 -71° | 3.6
5: C1-C2-O4-C5 -179°; C2-O4-C5-C6 -161°; O4-C5-C7-S8 59°; C5-C7-S8-H18 73° | 4.3